Computed reaction thermochemistry (isolated molecules, 298.15 K, ±3 kJ/mol)

reaction                                                                        heat of reaction (kJ/mol)  ΔG (kJ/mol)
NCC1COC(=O)C1 + C (methane) → CC1COC(=O)C1 + CN (methylamine)                   21.1                       12.9
NCC1COC(=O)C1 + ClCl (chlorine) → NCC1CC(=O)OC1Cl + Cl (hydrogen chloride)      -132.4                     -129.0
NCC1COC(=O)C1 + ClCl (chlorine) → NCC1COC(=O)C1Cl + Cl (hydrogen chloride)      -107.1                     -104.4
NCC1COC(=O)C1N + ClCl (chlorine) → NCC1(Cl)COC(=O)C1N + Cl (hydrogen chloride)  -131.3                     -130.4
NCC1COC(=O)C1N + ClCl (chlorine) → NCC1COC(=O)C1(N)Cl + Cl (hydrogen chloride)  -142.1                     -140.0
NCC1COC(=O)C1N + C (methane) → CC1COC(=O)C1N + CN (methylamine)                 21.3                       9.0